Conformers (calculated, gas phase, atoms numbered as in the SMILES, hydrogens last, from a machine-learned potential, ±0.1 kcal/mol)

C=C[C@H]1CCC[C@H](S[C@@H]2O[C@H](F)C[C@H]2C(C)(C)C)C1

conformer	shape	energy above the lowest (kcal/mol)
1	C1-C2-C3-C4 -2°; C6-C7-S8-C9 167°; C7-S8-C9-O10 -61°; C13-C14-C15-C16 61°; C2 on C3 equatorial; S8 on C7 axial	0.00
2	C1-C2-C3-C4 -121°; C6-C7-S8-C9 -172°; C7-S8-C9-O10 -55°; C13-C14-C15-C16 61°; C2 on C3 equatorial; S8 on C7 axial	0.19
3	C1-C2-C3-C4 -121°; C6-C7-S8-C9 82°; C7-S8-C9-O10 -71°; C13-C14-C15-C16 -60°; C2 on C3 equatorial; S8 on C7 axial	0.22
4	C1-C2-C3-C4 -132°; C6-C7-S8-C9 176°; C7-S8-C9-O10 -53°; C13-C14-C15-C16 60°; C2 on C3 axial; S8 on C7 equatorial	0.28
5	C1-C2-C3-C4 9°; C6-C7-S8-C9 80°; C7-S8-C9-O10 -73°; C13-C14-C15-C16 60°; C2 on C3 axial; S8 on C7 equatorial	1.13

C=C[C@H]1CCC[C@@H]([Si](C)(C)C)C1

conformer	shape	energy above the lowest (kcal/mol)
1	C1-C2-C3-C4 119°; C6-C7-Si8-C9 -58°; C2 on C3 equatorial; Si8 on C7 equatorial	0.00
2	C1-C2-C3-C4 -121°; C6-C7-Si8-C9 -58°; C2 on C3 equatorial; Si8 on C7 equatorial	0.42
3	C1-C2-C3-C4 123°; C6-C7-Si8-C9 -172°	5.96
4	C1-C2-C3-C4 118°; C6-C7-Si8-C9 176°	5.99
5	C1-C2-C3-C4 -122°; C6-C7-Si8-C9 176°	6.61

C=C[C@H]1CCC[C@H]1/C=N\O

conformer	shape	energy above the lowest (kcal/mol)
1	C1-C2-C3-C4 -4°; C6-C7-C8-N9 -163°; C8-N9-O10-H23 178°	0.00
2	C1-C2-C3-C4 129°; C6-C7-C8-N9 -82°; C8-N9-O10-H23 -178°	0.02
3	C1-C2-C3-C4 6°; C6-C7-C8-N9 -76°; C8-N9-O10-H23 -178°	0.40
4	C1-C2-C3-C4 120°; C6-C7-C8-N9 58°; C8-N9-O10-H23 -179°	1.46
5	C1-C2-C3-C4 -99°; C6-C7-C8-N9 -68°; C8-N9-O10-H23 -178°	1.76